Bonds broken and formed (calculated, isolated molecules, 298.15 K, bond dissociation enthalpies in kJ/mol, machine-learned potential, ±2 kJ/mol)

N#CC1CC(S)C(=O)O1 + OO -> O=C1OC(O)CC1S + N#CO: ΔH -234.9 kJ/mol
  broken: C-C in N#CC1CC(S)C(=O)O1 470.7, O-O in OO 209.5
  formed: C-O in O=C1OC(O)CC1S 423.2, C-O in N#CO 491.9

CCCCC(C)C(C)=O + BrBr -> Br + CC(=O)C(C)CCC(C)Br: ΔH -60.5 kJ/mol
  broken: H-C in CCCCC(C)C(C)=O 412.0, Br-Br in BrBr 192.5
  formed: H-Br in Br 364.7, C-Br in CC(=O)C(C)CCC(C)Br 300.3

C#CCOC=C + CCl -> C=COCC#CC + Cl: ΔH -51.2 kJ/mol
  broken: C-H in C#CCOC=C 557.9, C-Cl in CCl 349.7
  formed: C-C in C=COCC#CC 527.7, H-Cl in Cl 431.1